Bond lengths and angles (calculated, gas phase, atoms numbered as in the SMILES, hydrogens last)

Cc1cccc(NS(=O)(=O)[C@@H]2C[C@H]3COC[C@@H]3O2)c1:

bond	length (Å)
C1-C2	1.503
C2:C3	1.395
C3:C4	1.390
C4:C5	1.389
C5:C6	1.392
C6-N7	1.429
N7-S8	1.642
S8=O9	1.426
S8=O10	1.427
S8-C11	1.799
C11-C12	1.554
C12-C13	1.516
C13-C14	1.507
C14-O15	1.452
O15-C16	1.442
C16-C17	1.506
C17-O18	1.420
C6:C19	1.391
C19:C2	1.393
O18-C11	1.430
C17-C13	1.506
C1-H20	1.090
C1-H21	1.088
C1-H22	1.088
C3-H23	1.082
C4-H24	1.081
C5-H25	1.082
N7-H26	1.012
C11-H27	1.091
C12-H28	1.090
C12-H29	1.087
C13-H30	1.092
C14-H31	1.087
C14-H32	1.093
C16-H33	1.093
C16-H34	1.087
C17-H35	1.097
C19-H36	1.081

angle	value (degrees)
C1-C2-C3	120.9
C1-C2-C19	120.2
C3-C2-C19	118.9
C2-C3-C4	120.7
C3-C4-C5	120.3
C4-C5-C6	119.2
C5-C6-N7	119.6
C5-C6-C19	120.6
N7-C6-C19	119.8
C6-N7-S8	119.5
N7-S8-O9	108.8
N7-S8-O10	105.9
N7-S8-C11	104.2
O9-S8-O10	121.5

C#CC[C@H]1C=C[C@H](c2ccc(C)cc2)C=C1:

bond	length (Å)
C1#C2	1.206
C2-C3	1.461
C3-C4	1.545
C4-C5	1.498
C5=C6	1.333
C6-C7	1.502
C7-C8	1.518
C8:C9	1.391
C9:C10	1.392
C10:C11	1.392
C11-C12	1.503
C11:C13	1.396
C13:C14	1.388
C7-C15	1.502
C15=C16	1.333
C16-C4	1.498
C14:C8	1.395
C1-H17	1.061
C3-H18	1.091
C3-H19	1.091
C4-H20	1.096
C5-H21	1.083
C6-H22	1.084
C7-H23	1.096
C9-H24	1.083
C10-H25	1.083
C12-H26	1.091
C12-H27	1.089
C12-H28	1.088
C13-H29	1.083
C14-H30	1.083
C15-H31	1.083
C16-H32	1.084

angle	value (degrees)
C1-C2-C3	178.4
C2-C3-C4	112.7
C3-C4-C5	110.9
C3-C4-C16	109.7
C5-C4-C16	112.1
C4-C5-C6	123.8
C5-C6-C7	124.2
C6-C7-C8	111.0
C6-C7-C15	111.7
C8-C7-C15	110.7
C7-C8-C9	121.3
C7-C8-C14	120.3
C9-C8-C14	118.4
C8-C9-C10	120.8

O/C=C(\O)Cc1ccc(F)cc1:

bond	length (Å)
O1-C2	1.361
C2=C3	1.333
C3-O4	1.383
C3-C5	1.492
C5-C6	1.513
C6:C7	1.397
C7:C8	1.388
C8:C9	1.385
C9-F10	1.343
C9:C11	1.380
C11:C12	1.393
C12:C6	1.392
O1-H13	0.963
C2-H14	1.077
O4-H15	0.962
C5-H16	1.091
C5-H17	1.093
C7-H18	1.082
C8-H19	1.080
C11-H20	1.080
C12-H21	1.082

angle	value (degrees)
O1-C2-C3	123.5
C2-C3-O4	117.1
C2-C3-C5	125.5
O4-C3-C5	117.3
C3-C5-C6	111.7
C5-C6-C7	120.2
C5-C6-C12	121.2
C7-C6-C12	118.7
C6-C7-C8	121.1
C7-C8-C9	118.5
C8-C9-F10	118.8
C8-C9-C11	122.2
F10-C9-C11	119.0
C9-C11-C12	118.4

CO[C@@](O)(Cc1ccc(F)cc1)[C@H]1CO1:

bond	length (Å)
C1-O2	1.420
O2-C3	1.411
C3-O4	1.398
C3-C5	1.531
C5-C6	1.503
C6:C7	1.398
C7:C8	1.388
C8:C9	1.384
C9-F10	1.343
C9:C11	1.381
C11:C12	1.393
C3-C13	1.515
C13-C14	1.460
C14-O15	1.432
C12:C6	1.395
O15-C13	1.422
C1-H16	1.085
C1-H17	1.089
C1-H18	1.092
O4-H19	0.963
C5-H20	1.089
C5-H21	1.090
C7-H22	1.080
C8-H23	1.080
C11-H24	1.079
C12-H25	1.082
C13-H26	1.085
C14-H27	1.080
C14-H28	1.082

angle	value (degrees)
C1-O2-C3	114.6
O2-C3-O4	111.8
O2-C3-C5	106.0
O2-C3-C13	109.7
O4-C3-C5	111.8
O4-C3-C13	108.0
C5-C3-C13	109.5
C3-C5-C6	112.5
C5-C6-C7	121.2
C5-C6-C12	120.2
C7-C6-C12	118.6
C6-C7-C8	121.0
C7-C8-C9	118.6
C8-C9-F10	118.8